Calculated tautomers (isolated molecules, 298.15 K, ±0.02 eV)

| tautomer A | tautomer B | ΔH (A to B) (eV) | ΔG (A to B) (eV) |
| --- | --- | --- | --- |
| COC(=O)C=CNCBr | COC(=O)CC=NCBr | 0.394 | 0.354 |
| COC(O)=CC=NCBr | COC(=O)CC=NCBr | -0.354 | -0.420 |
| COC(O)=CC=NC=C(O)OC | COC(=O)CC=NCC(=O)OC | -1.239 | -1.303 |
| COC(=O)C=CNC=C(O)OC | COC(=O)CC=NCC(=O)OC | -0.861 | -0.862 |
| COC(=O)CC=NC=C(O)OC | COC(=O)CC=NCC(=O)OC | -0.729 | -0.769 |
| COC(=O)C=CNCC(=O)OC | COC(=O)CC=NCC(=O)OC | 0.272 | 0.237 |
| COC(=O)C=CNCC(C)(C)C | COC(=O)CC=NCC(C)(C)C | 0.289 | 0.260 |
| COC(O)=CC=NCC(C)(C)C | COC(=O)CC=NCC(C)(C)C | -0.924 | -0.943 |
| COC(O)=CC=NCC(C)C | COC(=O)CC=NCC(C)C | -0.401 | -0.463 |
| COC(=O)C=CNCC(C)C | COC(=O)CC=NCC(C)C | 0.282 | 0.248 |